A relaxed molecule, computed positions (Å). Atoms in the order of the SMILES, hydrogens last

**NCCC(=O)OC[C@@H]1CO1**

Double bond: C4=O5

Angles: N1–C2–C3 110°, C2–C3–C4 112°, C3–C4–O5 125°, C3–C4–O6 111°, O5–C4–O6 124°, C4–O6–C7 116°, O6–C7–C8 111°, C7–C8–C9 121°, C7–C8–O10 114°, C9–C8–O10 60°, C8–C9–O10 59°, C8–O10–C9 61°

atom	x (Å)	y (Å)	z (Å)
N1	-3.217	-0.693	0.402
C2	-2.733	0.291	-0.562
C3	-1.584	1.081	0.033
C4	-0.371	0.227	0.281
O5	-0.274	-0.944	0.004
O6	0.612	0.939	0.858
C7	1.828	0.228	1.133
C8	2.722	0.224	-0.071
C9	2.799	-0.945	-0.941
O10	3.824	-0.676	0.026
H11	-4.088	-1.095	0.083
H12	-2.548	-1.449	0.465
H13	-2.410	-0.151	-1.511
H14	-3.546	0.982	-0.782
H15	-1.281	1.897	-0.626
H16	-1.881	1.526	0.983
H17	2.294	0.768	1.953
H18	1.608	-0.793	1.438
H19	2.969	1.199	-0.476
H20	3.108	-0.821	-1.971
H21	2.169	-1.795	-0.718